Relaxed molecules, calculated positions (Å). Atoms in the order of the SMILES, hydrogens last

atom x y z
O1 1.28 -0.40 2.43
C2 0.91 -0.48 1.28
C3 0.96 -1.84 0.59
Cl4 1.22 -1.71 -1.17
C5 0.39 0.71 0.51
C6 -0.94 0.42 -0.14
O7 -1.69 -0.41 0.30
C8 -1.30 1.18 -1.40
Cl9 -0.84 2.90 -1.31
H10 1.76 -2.42 1.01
H11 0.00 -2.33 0.74
H12 1.12 1.02 -0.24
H13 0.27 1.54 1.21
H14 -2.37 1.11 -1.56
H15 -0.77 0.74 -2.24

Bonds of each atom but hydrogen, with their lengths:
O1: C2 1.21
C2: O1 1.21, C3 1.53, C5 1.51
C3: C2 1.53, Cl4 1.78, H10 1.07, H11 1.09
Cl4: C3 1.78
C5: C2 1.51, C6 1.51, H12 1.09, H13 1.09
C6: C5 1.51, O7 1.20, C8 1.51
O7: C6 1.20
C8: C6 1.51, Cl9 1.78, H14 1.08, H15 1.09
Cl9: C8 1.78

Double bonds: O1=C2, C6=O7

SMILES: O=C(CCl)CC(=O)CCl

---

atom x y z
O1 -0.41 -2.59 -2.88
C2 -0.40 -2.05 -1.81
C3 -1.06 -0.74 -1.42
C4 -0.73 -0.53 0.07
C5 -0.02 0.74 0.41
C6 -0.22 1.53 1.51
C7 0.68 2.63 1.58
C8 1.55 2.65 0.53
S9 1.28 1.35 -0.55
C10 0.11 -1.75 0.45
O11 0.58 -2.00 1.53
N12 0.24 -2.54 -0.68
H13 -0.66 0.05 -2.06
H14 -2.12 -0.81 -1.62
H15 -1.63 -0.58 0.68
H16 -0.97 1.31 2.25
H17 0.68 3.36 2.37
H18 2.33 3.37 0.32
H19 0.76 -3.40 -0.68

Bonds of each atom but hydrogen, with their lengths:
O1: C2 1.20
C2: O1 1.20, C3 1.52, N12 1.39
C3: C2 1.52, C4 1.54, H13 1.09, H14 1.08
C4: C3 1.54, C5 1.49, C10 1.53, H15 1.09
C5: C4 1.49, C6 1.37, S9 1.73
C6: C5 1.37, C7 1.42, H16 1.08
C7: C6 1.42, C8 1.36, H17 1.08
C8: C7 1.36, S9 1.71, H18 1.08
S9: C5 1.73, C8 1.71
C10: C4 1.53, O11 1.20, N12 1.38
O11: C10 1.20
N12: C2 1.39, C10 1.38, H19 1.00

Double bonds: O1=C2, C10=O11
Aromatic bonds: C5:C6, C5:S9, C6:C7, C7:C8, C8:S9

C4 [C@H]: H15, C5, C10 anticlockwise seen from C3

SMILES: O=C1C[C@H](c2cccs2)C(=O)N1

---

atom x y z
C1 -1.71 1.77 1.46
N2 -1.60 0.49 0.79
C3 -2.64 0.38 -0.22
C4 -0.28 0.33 0.18
C5 0.87 0.39 1.18
C6 2.04 -0.18 0.39
C7 1.43 -1.32 -0.45
C8 2.05 -1.48 -1.82
Cl9 1.80 -0.04 -2.86
C10 -0.09 -1.04 -0.48
H11 -2.72 1.87 1.87
H12 -1.01 1.83 2.29
H13 -1.52 2.62 0.79
H14 -2.52 1.14 -1.02
H15 -2.63 -0.60 -0.68
H16 -3.61 0.53 0.25
H17 -0.12 1.12 -0.58
H18 0.63 -0.24 2.03
H19 1.08 1.40 1.55
H20 2.44 0.59 -0.28
H21 2.86 -0.53 1.02
H22 1.60 -2.27 0.06
H23 1.62 -2.31 -2.36
H24 3.13 -1.61 -1.75
H25 -0.48 -1.07 -1.50
H26 -0.63 -1.77 0.12

Bonds of each atom but hydrogen, with their lengths:
C1: N2 1.45, H11 1.09, H12 1.09, H13 1.10
N2: C1 1.45, C3 1.45, C4 1.46
C3: N2 1.45, H14 1.11, H15 1.08, H16 1.09
C4: N2 1.46, C5 1.53, C10 1.53, H17 1.11
C5: C4 1.53, C6 1.52, H18 1.08, H19 1.10
C6: C5 1.52, C7 1.54, H20 1.10, H21 1.09
C7: C6 1.54, C8 1.51, C10 1.55, H22 1.09
C8: C7 1.51, Cl9 1.79, H23 1.08, H24 1.09
Cl9: C8 1.79
C10: C4 1.53, C7 1.55, H25 1.09, H26 1.09

C7 [C@H]: H22, C8, C10 anticlockwise seen from C6

SMILES: CN(C)[C@H]1CC[C@H](CCl)C1

---

atom x y z
C1 0.36 -1.12 2.38
C2 -0.59 -0.62 1.59
C3 -0.38 0.08 0.29
C4 -1.01 -0.69 -0.87
O5 -1.59 0.12 -1.85
O6 1.05 0.25 0.14
C7 1.49 1.08 -0.81
N8 0.75 1.64 -1.67
H9 0.10 -1.63 3.30
H10 1.41 -1.03 2.12
H11 -1.63 -0.73 1.87
H12 -0.83 1.08 0.32
H13 -1.81 -1.32 -0.47
H14 -0.24 -1.36 -1.28
H15 -0.93 0.80 -2.06
H16 2.57 1.19 -0.73
H17 1.31 2.24 -2.27

Bonds of each atom but hydrogen, with their lengths:
C1: C2 1.33, H9 1.08, H10 1.09
C2: C1 1.33, C3 1.49, H11 1.08
C3: C2 1.49, C4 1.53, O6 1.45, H12 1.10
C4: C3 1.53, O5 1.40, H13 1.09, H14 1.10
O5: C4 1.40, H15 0.97
O6: C3 1.45, C7 1.34
C7: O6 1.34, N8 1.27, H16 1.09
N8: C7 1.27, H17 1.02

Double bonds: C1=C2, C7=N8

C3 [C@H]: H12, C4, O6 anticlockwise seen from C2

SMILES: C=C[C@H](CO)OC=N